Bond strengths (computed, isolated molecules, 298.15 K, from a machine-learned potential, ±1.9 kJ/mol):

CP(C)(=O)CC(N)=O

bond: radicals formed; bond dissociation enthalpy (kJ/mol)
C-P: methyl radical ([CH3]) + C[P](=O)CC(N)=O; 366.2
C-P: C[P](C)=O + [CH2]C(N)=O; 359.4
C-C: [CH2]P(C)(C)=O + N[C]=O; 382.7
C-N: CP(C)(=O)C[C]=O + amino radical ([NH2]); 431.5
C-H: [CH2]P(C)(=O)CC(N)=O + hydrogen atom ([H]); 431.3
C-H: CP(C)(=O)[CH]C(N)=O + hydrogen atom ([H]); 407.4
N-H: CP(C)(=O)CC([NH])=O + hydrogen atom ([H]); 477.9

CP(C)(=O)CC1CC1

C-P: methyl radical ([CH3]) + C[P](=O)CC1CC1; 361.5
C-P: C[P](C)=O + [CH2]C1CC1; 344.5
C-C: [CH2]P(C)(C)=O + [CH]1CC1; 413.2
C-H: [CH2]P(C)(=O)CC1CC1 + hydrogen atom ([H]); 430.8
C-H: CP(C)(=O)[CH]C1CC1 + hydrogen atom ([H]); 398.7
C-H: CP(C)(=O)C[C]1CC1 + hydrogen atom ([H]); 442.9
C-H: CP(C)(=O)CC1[CH]C1 + hydrogen atom ([H]); 454.9

CP(C)(=O)CCC#N

C-P: methyl radical ([CH3]) + C[P](=O)CCC#N; 364.3
C-P: C[P](C)=O + [CH2]CC#N; 358.2
C-C: [CH2]P(C)(C)=O + [CH2]C#N; 346.6
C-C: [CH2]CP(C)(C)=O + [C]#N; 500.5
C-H: [CH2]P(C)(=O)CCC#N + hydrogen atom ([H]); 433.4
C-H: CP(C)(=O)[CH]CC#N + hydrogen atom ([H]); 418.3
C-H: CP(C)(=O)C[CH]C#N + hydrogen atom ([H]); 383.9